**Deprotonation enthalpy by substituent, computed (isolated molecules, 298.15 K, ±0.4 kcal/mol)**

substituent	molecule	product	deprotonation enthalpy (kcal/mol)
4-nitrophenyl	O=[N+]([O-])c1ccc(C(O)(O)CCl)cc1	O=[N+]([O-])c1ccc(C([O-])(O)CCl)cc1	340.0
4-pyridyl	OC(O)(CCl)c1ccncc1	[O-]C(O)(CCl)c1ccncc1	344.8
difluoromethyl	OC(O)(CCl)C(F)F	[O-]C(O)(CCl)C(F)F	345.6
vinyl	C=CC(O)(O)CCl	C=CC([O-])(O)CCl	352.8
dimethylamino	CN(C)C(O)(O)CCl	CN(C)C([O-])(O)CCl	352.9
H	OC(O)CCl	[O-]C(O)CCl	355.2